Calculated electron affinities of radicals (isolated molecules, 298.15 K, ±0.6 kcal/mol)

| radical | anion | electron affinity (kcal/mol) |
| --- | --- | --- |
| [CH2]C(=O)c1cc2ccc(O)cc2o1 | [CH2-]C(=O)c1cc2ccc(O)cc2o1 | 52.0 |
| CC(=O)c1cc2ccc([O])cc2o1 | CC(=O)c1cc2ccc([O-])cc2o1 | 63.0 |